**Conformers, computed (gas phase, atoms numbered as in the SMILES, hydrogens last, ±0.4 kJ/mol)**

**COC(O)(O)CCCl**

conformer: shape, energy above the lowest (kJ/mol)
1: C1-O2-C3-O4 -58°; O2-C3-O4-H12 121°; O2-C3-O5-H13 73°; O2-C3-C6-C7 -47°; C3-C6-C7-Cl8 -66°, 0.0
2: C1-O2-C3-O4 -59°; O2-C3-O4-H12 -161°; O2-C3-O5-H13 -88°; O2-C3-C6-C7 -168°; C3-C6-C7-Cl8 -67°, 5.1
3: C1-O2-C3-O4 -63°; O2-C3-O4-H12 -70°; O2-C3-O5-H13 -14°; O2-C3-C6-C7 172°; C3-C6-C7-Cl8 -178°, 5.9
4: C1-O2-C3-O4 177°; O2-C3-O4-H12 -5°; O2-C3-O5-H13 74°; O2-C3-C6-C7 -52°; C3-C6-C7-Cl8 -179°, 6.6
5: C1-O2-C3-O4 -49°; O2-C3-O4-H12 94°; O2-C3-O5-H13 45°; O2-C3-C6-C7 -179°; C3-C6-C7-Cl8 177°, 7.8

**O=S(=O)(Nc1cc2ncccc2nn1)[C@H]1CCC[C@H]1F**

1: O1-S2-N4-C5 -170°; S2-N4-C5-C6 44°; O1-S2-C15-C16 -163°, 0.0
2: O1-S2-N4-C5 -39°; S2-N4-C5-C6 42°; O1-S2-C15-C16 65°, 0.0
3: O1-S2-N4-C5 174°; S2-N4-C5-C6 -46°; O1-S2-C15-C16 66°, 3.9
4: O1-S2-N4-C5 -44°; S2-N4-C5-C6 52°; O1-S2-C15-C16 -52°, 8.0
5: O1-S2-N4-C5 162°; S2-N4-C5-C6 -138°; O1-S2-C15-C16 -49°, 13.4

**O=S(=O)(Nc1cc2ncccc2nn1)[C@H]1CCC[C@@H]1F**

1: O1-S2-N4-C5 -176°; S2-N4-C5-C6 -30°; O1-S2-C15-C16 -74°, 0.0
2: O1-S2-N4-C5 177°; S2-N4-C5-C6 -52°; O1-S2-C15-C16 177°, 2.9
3: O1-S2-N4-C5 174°; S2-N4-C5-C6 -40°; O1-S2-C15-C16 51°, 4.0
4: O1-S2-N4-C5 172°; S2-N4-C5-C6 -42°; O1-S2-C15-C16 -174°, 7.7
5: O1-S2-N4-C5 -30°; S2-N4-C5-C6 136°; O1-S2-C15-C16 173°, 8.6

**COC(=O)Cc1nonc1/C(C)=N/O**

1: C1-O2-C3-O4 2°; O2-C3-C5-C6 26°; C3-C5-C6-N7 -121°; N9-C10-C11-C12 0°; C11-N13-O14-H23 -180°, 0.0
2: C1-O2-C3-O4 0°; O2-C3-C5-C6 -165°; C3-C5-C6-N7 -116°; N9-C10-C11-C12 7°; C11-N13-O14-H23 -180°, 0.6

**COC(=O)Cc1nonc1/C(C)=N\O**

1: C1-O2-C3-O4 0°; O2-C3-C5-C6 -174°; C3-C5-C6-N7 -130°; N9-C10-C11-C12 47°; C11-N13-O14-H23 176°, 0.0
2: C1-O2-C3-O4 -3°; O2-C3-C5-C6 -30°; C3-C5-C6-N7 141°; N9-C10-C11-C12 -38°; C11-N13-O14-H23 175°, 3.7

**CN(C)[C@H]1C[C@@H]1[Si](C)(C)C**

1: C1-N2-C4-C5 85°; C5-C6-Si7-C8 87°, 0.0
2: C1-N2-C4-C5 -24°; C5-C6-Si7-C8 -161°, 15.1
3: C1-N2-C4-C5 -49°; C5-C6-Si7-C8 82°, 17.7